Calculated conformers (isolated molecules, atoms numbered as in the SMILES, hydrogens last, machine-learned potential, ±0.4 kJ/mol):

N[C@@H](C(=O)OCc1ccccc1)[N+](=O)[O-]:

conformer  shape                                                                                         ΔE (kJ/mol)
1          H16-N1-C2-C3 -49°; N1-C2-C3-O4 48°; C2-C3-O5-C6 179°; C3-O5-C6-C7 -88°; O5-C6-C7-C8 -85°      0.00
2          H16-N1-C2-C3 -47°; N1-C2-C3-O4 43°; C2-C3-O5-C6 -175°; C3-O5-C6-C7 76°; O5-C6-C7-C8 64°       0.45
3          H16-N1-C2-C3 -49°; N1-C2-C3-O4 48°; C2-C3-O5-C6 -179°; C3-O5-C6-C7 -179°; O5-C6-C7-C8 96°     1.37
4          H16-N1-C2-C3 180°; N1-C2-C3-O4 -116°; C2-C3-O5-C6 -178°; C3-O5-C6-C7 89°; O5-C6-C7-C8 86°     1.95
5          H16-N1-C2-C3 -179°; N1-C2-C3-O4 -163°; C2-C3-O5-C6 176°; C3-O5-C6-C7 -176°; O5-C6-C7-C8 -96°  12.18

N[C@@H](C(=O)OCc1ccccc1)c1ccccc1:

conformer  shape                                                                                       ΔE (kJ/mol)
1          H19-N1-C2-C3 -154°; N1-C2-C3-O4 27°; C2-C3-O5-C6 -162°; C3-O5-C6-C7 73°; O5-C6-C7-C8 -121°  0.00
2          H19-N1-C2-C3 -34°; N1-C2-C3-O4 25°; C2-C3-O5-C6 -164°; C3-O5-C6-C7 73°; O5-C6-C7-C8 -133°   0.03
3          H19-N1-C2-C3 52°; N1-C2-C3-O4 16°; C2-C3-O5-C6 -168°; C3-O5-C6-C7 78°; O5-C6-C7-C8 -104°    1.23
4          H19-N1-C2-C3 51°; N1-C2-C3-O4 18°; C2-C3-O5-C6 -165°; C3-O5-C6-C7 77°; O5-C6-C7-C8 69°      1.33
5          H19-N1-C2-C3 -65°; N1-C2-C3-O4 19°; C2-C3-O5-C6 -179°; C3-O5-C6-C7 -88°; O5-C6-C7-C8 -86°   6.31

N[C@@H](C=O)C(=O)OCO:

conformer  shape                                                                                                                                                                                 ΔE (kJ/mol)
1          H10-N1-C2-C3 -3°; N1-C2-C3-O4 3°; N1-C2-C5-O6 -6°; C2-C5-O7-C8 180°; C5-O7-C8-O9 68°; hydrogen bond N1-H···O4 2.20 Å; hydrogen bond N1-H···O6 2.24 Å; hydrogen bond O9-H···O6 2.25 Å  0.00
2          H10-N1-C2-C3 29°; N1-C2-C3-O4 -8°; N1-C2-C5-O6 165°; C2-C5-O7-C8 -179°; C5-O7-C8-O9 68°; hydrogen bond O9-H···O6 2.22 Å                                                               5.59
3          H10-N1-C2-C3 11°; N1-C2-C3-O4 -4°; N1-C2-C5-O6 168°; C2-C5-O7-C8 180°; C5-O7-C8-O9 68°; hydrogen bond N1-H···O4 2.24 Å; hydrogen bond O9-H···O6 2.22 Å                                5.73
4          H10-N1-C2-C3 -81°; N1-C2-C3-O4 128°; N1-C2-C5-O6 -25°; C2-C5-O7-C8 178°; C5-O7-C8-O9 -68°; hydrogen bond O9-H···O6 2.26 Å                                                             7.51